Computed geometry (isolated molecules, Å, at the energy minimum)

CC(=O)Nc1c(C#N)cnc(S(C)(=O)=O)c1N(C)C, C11H14N4O3S

33
CC(=O)Nc1c(C#N)cnc(S(C)(=O)=O)c1N(C)C
O 1.111 -1.859 -2.525
C -0.681 0.684 0.677
N -2.082 -0.532 -1.402
H -0.842 -2.851 -4.246
H 1.875 2.247 3.226
C -2.702 2.038 1.138
H 0.609 -2.735 0.870
H -2.278 -2.315 -3.313
C 1.499 -2.198 0.552
N 0.035 1.240 1.724
C 1.089 2.979 3.051
C -0.089 -0.387 -0.031
C -1.250 -2.096 -3.576
H 2.262 -2.299 1.324
H 0.781 0.632 2.038
C 2.288 -0.007 -0.176
C -1.977 1.089 0.352
H 0.465 3.029 3.943
H 2.488 -0.314 -1.205
N -3.352 2.742 1.788
H 2.040 1.054 -0.164
H 3.184 -0.161 0.424
H -1.153 -1.105 -4.007
H 1.521 3.958 2.871
C -2.630 0.448 -0.701
N 1.193 -0.777 0.412
C 0.217 2.612 1.883
S -0.228 -2.220 -2.148
O -0.310 3.420 1.156
C -0.850 -0.925 -1.074
H -3.635 0.745 -0.969
H 1.872 -2.647 -0.368
O -0.470 -3.487 -1.525

Rotational constants (GHz): 0.628, 0.252, 0.199

CC(=O)Nc1c(C(=O)O[C@@H]2CS[C@@H]3C[C@@H]3[C@@H]2O)cnnc1C=O, C14H15N3O5S

38
CC(=O)Nc1c(C(=O)O[C@@H]2CS[C@@H]3C[C@@H]3[C@@H]2O)cnnc1C=O
C 0.490 1.124 2.530
H -2.679 -1.698 -0.975
C 2.583 -1.432 0.788
O 0.997 -0.351 -2.072
C 0.847 1.985 3.594
H -1.127 -1.953 -0.184
H 2.653 -0.998 -0.210
O 0.308 -1.516 1.548
N -0.030 2.664 4.331
H 0.856 -1.309 -2.108
H -0.072 1.319 -2.311
C 2.244 2.249 4.005
H -2.298 -1.739 -4.315
H 2.320 2.907 4.880
C 1.341 -0.893 1.434
H 0.782 -1.379 -4.384
C -0.870 1.090 2.231
N 1.476 0.415 1.879
O -2.654 0.066 1.044
H -2.784 1.765 2.900
O -0.718 0.479 -0.025
H 2.416 0.737 2.077
C -0.256 0.246 -2.329
C -1.275 -0.071 -1.237
S -0.998 -2.619 -2.436
C -1.359 -1.557 -3.815
H -2.193 0.478 -1.454
C -1.608 -1.565 -1.081
H -1.548 0.628 -4.061
H -0.393 -0.861 -5.683
H 2.506 -2.512 0.714
C -0.890 -0.129 -3.657
N -1.329 2.555 4.105
C -1.719 1.802 3.078
C -0.209 -1.030 -4.633
O 3.227 1.808 3.443
C -1.514 0.453 1.044
H 3.477 -1.158 1.347

Rotational constants (GHz): 0.513, 0.149, 0.133

CC(=O)Nc1c([C@@H](CN)Sc2ccc(N)cc2)c[nH]c1CO, C15H20N4O2S

42
CC(=O)Nc1c([C@@H](CN)Sc2ccc(N)cc2)c[nH]c1CO
H 0.521 2.998 -1.427
C -3.939 -0.939 0.269
H -4.825 -1.545 0.127
C -3.897 0.357 -0.252
C 1.375 0.010 -0.678
H -0.644 -2.195 -2.071
C 1.955 1.836 0.830
H -0.116 -0.170 -3.464
O 0.560 2.852 -2.384
H -0.795 1.235 0.802
H -2.705 2.137 -0.441
N 0.285 -0.335 -2.560
N 2.712 -1.854 1.812
H -2.898 -2.451 1.375
C -1.675 0.623 0.665
C 0.017 -1.405 -1.759
C 1.533 1.834 -2.538
H 3.593 -2.308 2.015
N 2.148 0.587 0.345
O 1.208 2.666 0.322
H 2.490 2.137 -2.108
N -5.001 0.890 -0.913
C 2.751 2.168 2.066
C 0.689 -1.238 -0.569
H 2.066 2.546 2.822
S -0.318 -1.350 2.017
C -1.714 -0.675 1.176
H 3.296 1.312 2.459
H 2.619 -0.092 0.938
C 1.120 0.544 -1.920
H 2.309 -1.596 2.705
H -4.788 1.651 -1.536
C -2.858 -1.447 0.975
C 0.543 -2.157 0.595
C 1.821 -2.804 1.132
C -2.753 1.132 -0.043
H 2.361 -3.220 0.282
H -5.603 0.210 -1.346
H 3.455 2.962 1.827
H 1.677 1.703 -3.611
H 1.530 -3.633 1.785
H -0.105 -2.977 0.280

Rotational constants (GHz): 0.321, 0.241, 0.188

CC(=O)Nc1c(C(F)F)cccc1[C@@H](C)c1cnsn1, C13H13F2N3OS

33
CC(=O)Nc1c(C(F)F)cccc1[C@@H](C)c1cnsn1
H -0.671 1.464 0.508
H -1.564 3.950 -1.007
C -1.290 1.888 -1.394
H -1.646 -3.033 0.327
C 1.381 0.302 -1.701
O -1.284 1.601 -2.578
H -2.300 2.920 0.228
C -0.879 -1.142 1.022
C 0.229 -1.016 -0.013
N -0.535 1.231 -0.466
C 2.123 -1.938 -1.198
H 0.802 1.749 -3.222
C 0.190 -1.083 3.416
H -2.183 -2.584 1.950
F 2.781 1.549 -3.122
C 0.359 0.174 -0.749
S -0.006 1.225 3.933
H -1.733 -0.576 0.649
H 1.037 -2.974 0.319
H -3.049 3.076 -1.382
N -0.622 0.833 2.476
C 2.244 -0.765 -1.928
H -0.555 -3.197 1.698
H 2.807 -2.756 -1.372
H 0.433 -2.130 3.514
C 1.580 1.574 -2.485
C -2.111 3.023 -0.839
N 0.489 -0.249 4.396
H 3.024 -0.660 -2.666
C -1.337 -2.576 1.265
F 1.613 2.647 -1.644
C 1.126 -2.055 -0.241
C -0.452 -0.471 2.304

Rotational constants (GHz): 0.444, 0.226, 0.195